Computed enthalpies of isomers (gas phase, 298.15 K)

C8H12O3S (±2 kJ/mol):

{"isomer": "CC(=O)CCOC(=S)C[C@H]1CO1", "delta_h_relative_to_the_lowest_isomer_listed_kj_per_mol": 153.0}
{"isomer": "CC(=O)CCC(=S)OC[C@H]1CO1", "delta_h_relative_to_the_lowest_isomer_listed_kj_per_mol": 152.6}
{"isomer": "CC(=O)CCSC(=O)C[C@H]1CO1", "delta_h_relative_to_the_lowest_isomer_listed_kj_per_mol": 96.3}
{"isomer": "CC(=O)OCC(=S)OCC1CC1", "delta_h_relative_to_the_lowest_isomer_listed_kj_per_mol": 94.6}
{"isomer": "O=C(O)CCOC(=S)CC1CC1", "delta_h_relative_to_the_lowest_isomer_listed_kj_per_mol": 55.6}
{"isomer": "O=C(O)CCC(=S)OCC1CC1", "delta_h_relative_to_the_lowest_isomer_listed_kj_per_mol": 53.5}
{"isomer": "CC(=O)OCSC(=O)CC1CC1", "delta_h_relative_to_the_lowest_isomer_listed_kj_per_mol": 47.9}
{"isomer": "CC(=O)OCC(=O)SCC1CC1", "delta_h_relative_to_the_lowest_isomer_listed_kj_per_mol": 42.0}
{"isomer": "C=CCCSC(=O)CC(=O)OC", "delta_h_relative_to_the_lowest_isomer_listed_kj_per_mol": 28.5}
{"isomer": "C=C(C)CSC(=O)CC(=O)OC", "delta_h_relative_to_the_lowest_isomer_listed_kj_per_mol": 13.5}
{"isomer": "O=C(O)CC(=O)SCC1CCC1", "delta_h_relative_to_the_lowest_isomer_listed_kj_per_mol": 3.1}
{"isomer": "O=C(O)CSC(=O)CC1CCC1", "delta_h_relative_to_the_lowest_isomer_listed_kj_per_mol": 0.0}

C8H6ClN3O (±2 kJ/mol):

{"isomer": "[N-]=[N+]=NC(=O)Cc1ccc(Cl)cc1", "delta_h_relative_to_the_lowest_isomer_listed_kj_per_mol": 251.0}
{"isomer": "N#Cc1cc(C#N)n(CCO)c1Cl", "delta_h_relative_to_the_lowest_isomer_listed_kj_per_mol": 220.8}
{"isomer": "Clc1nc(Oc2ccccc2)n[nH]1", "delta_h_relative_to_the_lowest_isomer_listed_kj_per_mol": 199.2}
{"isomer": "NC(=O)c1ccc2nc(Cl)[nH]c2c1", "delta_h_relative_to_the_lowest_isomer_listed_kj_per_mol": 27.9}
{"isomer": "NC(=O)c1nc2ccc(Cl)cc2[nH]1", "delta_h_relative_to_the_lowest_isomer_listed_kj_per_mol": 0.0}

C14H21OP (±1.1 kJ/mol):

{"isomer": "COc1ccccc1C[C@H]1CC[C@H]1P(C)C", "delta_h_relative_to_the_lowest_isomer_listed_kj_per_mol": 5.6}
{"isomer": "COc1ccccc1C[C@H]1CC[C@@H]1P(C)C", "delta_h_relative_to_the_lowest_isomer_listed_kj_per_mol": 0.0}

C13H23N5O5 (±4 kJ/mol):

{"isomer": "NC(=O)N1CNCC[C@H]1C(=O)[C@@H]1CCN[C@@H](OCC[N+](=O)[O-])C1", "delta_h_relative_to_the_lowest_isomer_listed_kj_per_mol": 4.2}
{"isomer": "CO[C@H](O)[C@H]1C[C@@](CN)(N(C)C)C[C@]1(N)OC(=O)c1cnno1", "delta_h_relative_to_the_lowest_isomer_listed_kj_per_mol": 0.0}